## Conformers, computed (gas phase, atoms numbered as in the SMILES, hydrogens last, from a machine-learned potential, ±0.4 kJ/mol)

### O/N=C\[C@@H]1C[C@@H]2CCCC[C@@]23CCC[C@@H](O)[C@H]3S1

| conformer | shape | relative energy (kJ/mol) |
| --- | --- | --- |
| 1 | H19-O1-N2-C3 -177°; N2-C3-C4-C5 -84°; C14-C15-O16-H40 84° | 0.0 |
| 2 | H19-O1-N2-C3 -179°; N2-C3-C4-C5 -138°; C14-C15-O16-H40 86° | 1.7 |
| 3 | H19-O1-N2-C3 177°; N2-C3-C4-C5 65°; C14-C15-O16-H40 93° | 8.6 |

### O/N=C\[C@@H]1C[C@@H]2CCCC[C@]23CCC[C@@H](O)[C@@H]3S1

| conformer | shape | relative energy (kJ/mol) |
| --- | --- | --- |
| 1 | H19-O1-N2-C3 -178°; N2-C3-C4-C5 -94°; C14-C15-O16-H40 -65°; C3 on C4 equatorial; C7 on C6 equatorial; C10 on C11 equatorial; C12 on C11 axial; C15 on C17 equatorial; C5 on C6 equatorial; C12 on C11 axial; C17 on C11 equatorial; C10 on C11 axial; C6 on C11 equatorial; O16 on C15 axial; S18 on C17 axial | 0.0 |
| 2 | H19-O1-N2-C3 178°; N2-C3-C4-C5 54°; C14-C15-O16-H40 -176°; C3 on C4 equatorial; C7 on C6 equatorial; C10 on C11 equatorial; C12 on C11 axial; C15 on C17 equatorial; C5 on C6 equatorial; C12 on C11 axial; C17 on C11 equatorial; C10 on C11 axial; C6 on C11 equatorial; O16 on C15 axial; S18 on C17 axial | 11.3 |
| 3 | H19-O1-N2-C3 -178°; N2-C3-C4-C5 -93°; C14-C15-O16-H40 163° | 18.9 |
| 4 | H19-O1-N2-C3 -177°; N2-C3-C4-C5 -71°; C14-C15-O16-H40 169° | 21.5 |
| 5 | H19-O1-N2-C3 -178°; N2-C3-C4-C5 -104°; C14-C15-O16-H40 -173° | 23.6 |

### O/N=C\[C@@H]1C[C@H]2CCCC[C@@]23CCC[C@@H](O)[C@@H]3S1

| conformer | shape | relative energy (kJ/mol) |
| --- | --- | --- |
| 1 | H19-O1-N2-C3 -178°; N2-C3-C4-C5 -80°; C14-C15-O16-H40 159° | 0.0 |
| 2 | H19-O1-N2-C3 -180°; N2-C3-C4-C5 -133°; C14-C15-O16-H40 159° | 0.7 |
| 3 | H19-O1-N2-C3 179°; N2-C3-C4-C5 48°; C14-C15-O16-H40 159° | 9.3 |
| 4 | H19-O1-N2-C3 -177°; N2-C3-C4-C5 -80°; C14-C15-O16-H40 -58° | 12.5 |

### O/N=C/[C@@H]1C[C@@H]2CCN[C@@H]21

| conformer | shape | relative energy (kJ/mol) |
| --- | --- | --- |
| 1 | H11-O1-N2-C3 180°; N2-C3-C4-C5 -9° | 0.0 |
| 2 | H11-O1-N2-C3 179°; N2-C3-C4-C5 4° | 0.7 |
| 3 | H11-O1-N2-C3 -179°; N2-C3-C4-C5 -127° | 6.6 |